## Computed electron affinities of radicals (isolated molecules, 298.15 K, ±2 kJ/mol)

| radical | anion | electron affinity (kJ/mol) |
| --- | --- | --- |
| COC1C[C](C(N)=O)CO1 | COC1C[C-](C(N)=O)CO1 | 155 |
| COC1CC(C([NH])=O)CO1 | COC1CC(C([NH-])=O)CO1 | 297 |
| [O]B(O)n1cc(Br)cn1 | [O-]B(O)n1cc(Br)cn1 | 389 |